**Isomers of C16H16N2O3 (calculated, gas phase, 298.15 K, machine-learned potential, ±4 kJ/mol)**

isomer: enthalpy above the lowest of these (kJ/mol)
- CCOc1cccc(C(=O)Nc2cccc(C(C)=O)c2)n1: 0.0
- CCc1cc(/C=C/[C@@H]2CO2)cc(OC(=O)c2cc[nH]n2)c1: 262.7